# Bonds broken and formed, computed (isolated molecules, 298.15 K, bond dissociation enthalpies in kcal/mol, ±0.6 kcal/mol)

CCC1CN(C(C)(C)C)CCO1 + BrBr -> CC(C)(C)N1CCOC(Br)C1 + CCBr; broken C-C in CCC1CN(C(C)(C)C)CCO1 88.8, Br-Br in BrBr 46.0; formed C-Br in CC(C)(C)N1CCOC(Br)C1 71.1, C-Br in CCBr 70.9; ΔH 134.8 - 142.0 = -7.2 kcal/mol

C=C(C)COOC(C)=O + OO -> CC(=O)OO + C=C(C)COO; broken O-O in C=C(C)COOC(C)=O 37.3, O-O in OO 50.1; formed O-O in CC(=O)OO 45.8, O-O in C=C(C)COO 44.3; ΔH 87.4 - 90.1 = -2.7 kcal/mol

CC(=O)OC1CCC(N(C)C)C(Cl)C1 + Br -> CN(C)C1CCC(Br)CC1Cl + CC(=O)O; broken C-O in CC(=O)OC1CCC(N(C)C)C(Cl)C1 90.7, Br-H in Br 87.2; formed C-Br in CN(C)C1CCC(Br)CC1Cl 71.8, O-H in CC(=O)O 109.3; ΔH 177.9 - 181.1 = -3.2 kcal/mol